Distorted molecules, computed positions (bohr), displacements from the relaxed shape (bohr), forces (hartree/bohr, ±0.00018) and work on the way back, half of force times distance (hartree). Atoms in the order of the SMILES, hydrogens last

# O=CCCC(=O)Br

atom x y z dx dy dz Fx Fy Fz work
O1 -1.086 2.368 -3.201 -0.239 -0.093 -0.219 0.0886 0.0190 0.0533 0.0173
C2 0.933 2.427 -1.887 -0.254 0.164 0.090 -0.0141 -0.0333 -0.0169 0.0017
C3 1.707 0.151 -0.129 -0.180 0.046 0.131 0.0337 0.0096 -0.0156 0.0038
C4 -0.264 -1.517 0.675 0.064 0.119 0.417 0.0046 -0.1439 -0.1715 0.0442
C5 -2.185 -0.386 1.810 0.079 0.001 -0.108 -0.0925 -0.0082 0.0715 0.0075
O6 -2.057 1.355 3.115 0.030 -0.221 0.147 -0.0011 0.0781 0.0300 0.0064
Br7 -5.181 -2.497 2.295 0.120 -0.027 -0.019 -0.0123 -0.0073 -0.0067 0.0006
H8 2.892 3.632 -1.875 0.214 -0.051 0.423 -0.0565 -0.0041 -0.0176 0.0097
H9 3.209 -0.889 -1.254 -0.220 0.043 -0.093 -0.0131 0.0144 0.0178 -0.0009
H10 2.278 0.597 1.748 -0.377 -0.295 0.263 0.0359 0.0334 0.0058 0.0109
H11 0.033 -3.544 1.452 -0.229 -0.182 0.235 0.0043 0.0388 -0.0127 0.0055
H12 -1.320 -2.051 -1.586 -0.048 0.148 -0.103 0.0226 0.0037 0.0625 0.0035

Sum of the work: 0.1102 hartree. Energy above the relaxed shape: 0.1141 hartree

# C[C@H](CC(N)=O)N[N+](=O)[O-]

atom x y z dx dy dz Fx Fy Fz work
C1 1.154 -2.280 2.797 -0.184 -0.115 0.029 0.1038 0.0904 0.0200 0.0145
C2 -0.405 -0.007 2.132 -0.082 -0.018 0.236 0.0364 -0.0171 -0.1154 0.0150
C3 -1.555 -0.459 -0.696 0.044 0.041 -0.049 -0.0476 -0.0559 0.0687 0.0039
C4 0.079 -0.951 -2.797 -0.183 -0.019 -0.015 0.1165 0.0260 -0.0001 0.0109
N5 -0.687 -2.297 -4.760 -0.046 -0.019 0.003 0.0535 0.0012 -0.0335 0.0013
O6 2.370 -0.153 -2.724 -0.051 -0.030 0.021 -0.0540 -0.0176 -0.0064 -0.0016
N7 1.149 2.209 1.872 -0.084 -0.081 0.024 0.0154 0.0496 0.0197 0.0024
N8 -0.089 4.559 1.575 -0.048 0.012 0.041 0.0544 -0.0212 -0.0242 0.0019
O9 1.189 6.318 0.656 0.000 0.026 -0.016 -0.0178 -0.0239 0.0179 0.0005
O10 -2.254 4.533 2.124 -0.009 -0.108 -0.090 -0.0509 0.0200 0.0145 0.0015
H11 0.155 -3.846 2.928 -0.064 0.043 0.051 -0.0491 -0.0730 0.0096 -0.0002
H12 2.833 -2.584 1.430 -0.062 -0.105 -0.032 -0.0308 0.0073 0.0205 -0.0002
H13 2.050 -1.673 4.712 -0.057 0.091 0.081 -0.0123 -0.0229 -0.0285 0.0018
H14 -1.884 0.263 3.340 -0.086 -0.080 0.054 -0.0361 0.0122 0.0313 -0.0019
H15 -2.693 1.084 -1.100 0.088 -0.032 0.053 -0.0251 0.0321 -0.0088 0.0019
H16 -2.903 -2.157 -0.464 -0.048 -0.032 0.004 0.0142 0.0243 -0.0059 0.0007
H17 0.497 -2.457 -6.322 0.052 -0.035 -0.010 -0.0144 0.0050 0.0264 0.0006
H18 -2.399 -2.782 -4.982 0.060 0.011 -0.122 -0.0565 -0.0161 -0.0048 0.0015
H19 2.617 2.372 0.654 -0.017 0.139 0.115 0.0003 -0.0201 -0.0009 0.0015

Sum of the work: 0.0558 hartree. Energy above the relaxed shape: 0.0561 hartree

# CC(=O)NCC(=O)C[C@H](O)CF

atom x y z dx dy dz Fx Fy Fz work
C1 2.138 -5.449 3.280 0.004 0.059 0.039 -0.0224 0.0197 -0.0518 0.0005
C2 1.264 -2.775 2.737 -0.069 0.058 0.026 0.0954 0.0365 -0.0210 0.0025
O3 2.997 -1.064 2.340 0.111 0.076 -0.073 -0.0587 -0.0474 0.0171 0.0057
N4 -1.154 -2.363 2.475 0.031 0.045 -0.135 -0.0767 -0.0143 0.0229 0.0031
C5 -2.394 0.209 2.415 -0.137 0.116 0.091 0.0599 -0.0605 -0.0802 0.0113
C6 -2.779 0.990 -0.412 -0.012 0.087 -0.015 0.0704 -0.0654 0.0381 0.0036
O7 -4.633 2.013 -0.849 0.037 -0.072 0.015 -0.1042 0.0647 -0.0343 0.0045
C8 -0.800 0.350 -2.402 0.011 0.018 -0.011 -0.0540 0.0082 -0.0073 0.0002
C9 0.948 2.453 -2.509 -0.142 -0.065 0.109 0.0651 0.0400 -0.0613 0.0093
O10 1.982 3.293 -0.269 0.012 -0.072 -0.020 -0.0124 0.0305 0.0036 0.0012
C11 -0.057 4.816 -3.942 0.004 0.000 -0.074 -0.0258 0.0207 0.0829 0.0031
F12 -0.765 4.237 -6.232 -0.060 0.027 0.105 -0.0102 -0.0211 -0.0629 0.0033
H13 0.648 -6.783 3.155 0.052 0.076 0.105 -0.0153 -0.0131 -0.0034 0.0011
H14 2.824 -5.508 5.051 -0.044 0.089 -0.110 0.0266 -0.0006 0.0637 0.0041
H15 3.626 -5.961 1.996 -0.032 0.045 0.037 0.0046 0.0007 -0.0059 0.0002
H16 -2.337 -3.896 2.945 0.019 -0.015 0.117 0.0212 0.0277 -0.0104 0.0006
H17 -4.012 0.290 3.427 0.021 0.087 0.078 -0.0497 0.0000 0.0297 -0.0006
H18 -0.944 1.295 3.027 -0.006 -0.163 -0.095 0.0379 0.0462 0.0286 0.0052
H19 0.108 -1.300 -1.887 -0.101 0.095 0.049 0.0211 -0.0349 0.0070 0.0026
H20 -1.701 0.140 -4.315 0.062 0.044 -0.115 0.0048 0.0005 0.0213 0.0011
H21 2.524 1.921 -3.874 -0.131 0.055 -0.070 -0.0106 -0.0039 0.0147 -0.0001
H22 2.638 1.958 0.721 0.045 0.037 0.028 0.0071 -0.0239 0.0101 0.0001
H23 -1.885 5.471 -2.948 -0.119 0.045 -0.059 0.0311 -0.0009 -0.0075 0.0016
H24 1.365 6.342 -4.015 0.047 0.002 -0.105 -0.0051 -0.0095 0.0064 0.0005

Sum of the work: 0.0645 hartree. Energy above the relaxed shape: 0.0634 hartree

# CP(C)[C@H](CCO)N=O

atom x y z dx dy dz Fx Fy Fz work
C1 -3.104 0.741 -4.350 -0.057 0.270 -0.135 -0.0528 -0.1897 0.0576 0.0280
P2 -0.243 -1.236 -2.624 0.033 -0.103 0.277 0.0032 0.0616 -0.0580 0.0112
C3 -1.658 -4.025 -1.535 0.128 -0.048 0.057 -0.0231 -0.0606 -0.0373 0.0011
C4 0.093 0.897 0.122 -0.207 0.097 0.127 0.0278 -0.1073 0.0380 0.0057
C5 2.282 -0.279 1.805 -0.117 0.064 0.214 0.0740 0.1429 -0.1398 0.0147
C6 3.181 1.514 3.676 -0.027 0.119 -0.042 0.0455 -0.0017 0.0168 0.0011
O7 4.015 3.937 2.570 -0.220 0.327 -0.029 -0.0392 -0.0918 -0.0572 0.0099
N8 -2.389 0.892 1.494 -0.360 0.029 0.001 0.0912 -0.0995 0.0210 0.0178
O9 -3.348 2.705 0.898 -0.025 -0.021 -0.246 -0.1051 0.1305 -0.0218 -0.0026
H10 -3.852 -0.506 -6.003 -0.200 0.072 -0.122 0.0170 0.0228 0.0275 0.0026
H11 -2.560 2.350 -4.924 -0.036 -0.020 -0.112 0.0418 0.1219 -0.0376 -0.0001
H12 -4.663 0.693 -2.863 -0.042 0.098 0.031 0.0183 0.0113 -0.0240 0.0002
H13 -3.393 -3.694 -0.671 0.049 -0.129 -0.224 -0.0297 0.0055 0.0266 0.0041
H14 -0.432 -5.174 -0.297 -0.005 -0.137 0.170 -0.0050 0.0056 -0.0093 0.0012
H15 -2.412 -5.316 -3.306 -0.072 -0.151 -0.125 0.0312 0.0316 0.0391 0.0060
H16 0.604 2.692 -0.333 -0.161 -0.015 0.312 0.0084 0.0518 -0.0200 0.0042
H17 1.907 -1.873 2.418 0.156 0.255 0.021 -0.0453 -0.1514 0.0710 0.0221
H18 4.260 -0.748 0.606 0.231 -0.007 0.215 -0.0566 0.0142 0.0147 0.0050
H19 4.579 0.268 4.777 -0.038 -0.180 -0.114 -0.0024 0.0355 -0.0104 0.0026
H20 1.715 1.847 4.906 0.132 -0.014 0.000 -0.0342 0.0173 0.0347 0.0024
H21 4.674 4.875 3.796 0.095 0.061 -0.109 0.0350 0.0496 0.0683 0.0005

Sum of the work: 0.1373 hartree. Energy above the relaxed shape: 0.1395 hartree

# CS(=O)(=O)C1=C[C@H]2CC[C@@H]1C2

atom x y z dx dy dz Fx Fy Fz work
C1 0.744 5.799 1.450 0.000 0.000 0.000 -0.0005 -0.0003 0.0001 0.0000
S2 -1.458 3.937 -0.232 0.000 0.000 0.000 0.0001 -0.0001 0.0001 0.0000
O3 -3.912 4.402 0.814 0.000 0.000 0.000 0.0000 0.0000 0.0000 0.0000
O4 -0.997 4.323 -2.878 0.000 0.000 0.000 0.0000 0.0002 -0.0003 0.0000
C5 -0.576 0.854 0.480 0.000 0.000 0.000 0.0005 0.0003 0.0003 0.0000
C6 -2.088 -0.852 1.584 0.000 0.000 0.000 0.0000 0.0006 0.0017 0.0000
C7 -0.811 -3.384 1.291 0.000 0.000 0.000 -0.0115 -0.0005 -0.0062 0.0000
C8 -1.205 -4.026 -1.623 -0.156 0.011 -0.052 0.1120 -0.0126 0.0348 0.0097
C9 0.694 -2.061 -2.855 0.000 0.000 0.000 -0.0147 -0.0017 -0.0015 0.0000
C10 1.706 -0.511 -0.580 0.000 0.000 0.000 -0.0030 -0.0024 0.0004 0.0000
C11 1.983 -2.596 1.424 0.000 0.000 0.000 -0.0029 -0.0026 -0.0063 0.0000
H12 0.327 7.750 0.956 0.000 0.000 0.000 0.0000 0.0002 0.0001 0.0000
H13 2.642 5.303 0.845 0.000 0.000 0.000 0.0003 0.0000 0.0000 0.0000
H14 0.485 5.486 3.462 0.000 0.000 0.000 0.0001 0.0000 -0.0001 0.0000
H15 -3.976 -0.507 2.276 0.000 0.000 0.000 0.0001 0.0002 -0.0001 0.0000
H16 -1.443 -4.866 2.560 0.000 0.000 0.000 0.0001 0.0002 0.0006 0.0000
H17 -2.997 -3.921 -2.218 0.000 0.000 0.000 -0.0664 0.0050 -0.0216 0.0000
H18 -0.378 -5.956 -1.904 0.000 0.000 0.000 -0.0138 0.0140 -0.0009 0.0000
H19 2.258 -2.977 -3.831 0.000 0.000 0.000 -0.0019 -0.0023 0.0010 0.0000
H20 -0.293 -0.859 -4.195 0.000 0.000 0.000 0.0022 0.0024 -0.0014 0.0000
H21 3.349 0.648 -0.990 0.000 0.000 0.000 0.0002 -0.0001 -0.0006 0.0000
H22 2.522 -1.870 3.272 0.000 0.000 0.000 -0.0010 -0.0004 0.0002 0.0000
H23 3.269 -4.095 0.838 0.000 0.000 0.000 0.0003 -0.0001 0.0000 0.0000

Sum of the work: 0.0097 hartree. Energy above the relaxed shape: 0.0092 hartree